Torsional energies (computed, gas phase, the rest relaxed at each angle, atoms numbered as in the SMILES, hydrogens last, ±0.4 kJ/mol)

N=CCc1ccncc1:

N1-C2-C3-C4 angle (degrees): relative energy (kJ/mol)
- -150: 3.7
- -120: 0.0
- -90: 2.2
- -60: 8.3
- -30: 7.5
- 0: 5.1
- 30: 7.5
- 60: 8.3
- 90: 2.2
- 120: 0.0
- 150: 3.7
- 180: 7.5

CS(=O)(=O)O:

C1-S2-O5-H9 angle (degrees): relative energy (kJ/mol)
- -150: 2.4
- -120: 0.3
- -90: 1.0
- -60: 8.3
- -30: 20.3
- 0: 26.9
- 30: 20.3
- 60: 8.3
- 90: 1.0
- 120: 0.3
- 150: 2.4
- 180: 3.6